# Calculated bond dissociation enthalpy by substituent (isolated molecules, 298.15 K, ±2 kJ/mol)

| substituent | molecule | product | bond dissociation enthalpy (kJ/mol) |
| --- | --- | --- | --- |
| carbamoyl | NC(=O)c1cccc(NC(=O)CBr)c1 | NC(=O)c1[c]c(NC(=O)CBr)ccc1 + [H] | 462.1 |
| tert-butyl | CC(C)(C)c1cccc(NC(=O)CBr)c1 | CC(C)(C)c1[c]c(NC(=O)CBr)ccc1 + [H] | 467.8 |
| phenyl | O=C(CBr)Nc1cccc(-c2ccccc2)c1 | O=C(CBr)Nc1[c]c(-c2ccccc2)ccc1 + [H] | 472.0 |
| ethyl | CCc1cccc(NC(=O)CBr)c1 | CCc1[c]c(NC(=O)CBr)ccc1 + [H] | 473.4 |
| mercapto | O=C(CBr)Nc1cccc(S)c1 | O=C(CBr)Nc1[c]c(S)ccc1 + [H] | 473.6 |
| methyl | Cc1cccc(NC(=O)CBr)c1 | Cc1[c]c(NC(=O)CBr)ccc1 + [H] | 474.2 |
| hydroxymethyl | O=C(CBr)Nc1cccc(CO)c1 | O=C(CBr)Nc1[c]c(CO)ccc1 + [H] | 474.2 |
| acetamido | CC(=O)Nc1cccc(NC(=O)CBr)c1 | CC(=O)Nc1[c]c(NC(=O)CBr)ccc1 + [H] | 474.7 |
| benzyl | O=C(CBr)Nc1cccc(Cc2ccccc2)c1 | O=C(CBr)Nc1[c]c(Cc2ccccc2)ccc1 + [H] | 475.9 |
| amino | Nc1cccc(NC(=O)CBr)c1 | Nc1[c]c(NC(=O)CBr)ccc1 + [H] | 476.5 |
| methylsulfonyl | CS(=O)(=O)c1cccc(NC(=O)CBr)c1 | CS(=O)(=O)c1[c]c(NC(=O)CBr)ccc1 + [H] | 478.3 |
| methoxycarbonyl | COC(=O)c1cccc(NC(=O)CBr)c1 | COC(=O)c1[c]c(NC(=O)CBr)ccc1 + [H] | 479.4 |
| formyl | O=Cc1cccc(NC(=O)CBr)c1 | O=Cc1[c]c(NC(=O)CBr)ccc1 + [H] | 479.7 |
| ethynyl | C#Cc1cccc(NC(=O)CBr)c1 | C#Cc1[c]c(NC(=O)CBr)ccc1 + [H] | 479.7 |
| carboxy | O=C(CBr)Nc1cccc(C(=O)O)c1 | O=C(CBr)Nc1[c]c(C(=O)O)ccc1 + [H] | 480.0 |
| trifluoromethyl | O=C(CBr)Nc1cccc(C(F)(F)F)c1 | O=C(CBr)Nc1[c]c(C(F)(F)F)ccc1 + [H] | 480.4 |
| chloro | O=C(CBr)Nc1cccc(Cl)c1 | O=C(CBr)Nc1[c]c(Cl)ccc1 + [H] | 480.9 |
| cyano | N#Cc1cccc(NC(=O)CBr)c1 | N#Cc1[c]c(NC(=O)CBr)ccc1 + [H] | 481.4 |
| acetoxy | CC(=O)Oc1cccc(NC(=O)CBr)c1 | CC(=O)Oc1[c]c(NC(=O)CBr)ccc1 + [H] | 481.8 |
| nitro | O=C(CBr)Nc1cccc([N+](=O)[O-])c1 | O=C(CBr)Nc1[c]c([N+](=O)[O-])ccc1 + [H] | 486.7 |

| substituent | molecule | product | bond dissociation enthalpy (kJ/mol) |
| --- | --- | --- | --- |
| 2-thienyl | CCC(C#N)c1cccs1 | CC[CH]c1cccs1 + [C]#N | 434.9 |
| 2-furyl | CCC(C#N)c1ccco1 | CC[CH]c1ccco1 + [C]#N | 435.3 |
| propynyl | CC#CC(C#N)CC | CC#C[CH]CC + [C]#N | 443.7 |
| amino | CCC(N)C#N | CC[CH]N + [C]#N | 474.4 |
| bromo | CCC(Br)C#N | CC[CH]Br + [C]#N | 479.3 |
| silyl | CCC([SiH3])C#N | CC[CH][SiH3] + [C]#N | 494.5 |
| allyl | C=CCC(C#N)CC | C=CC[CH]CC + [C]#N | 504.4 |

| substituent | molecule | product | bond dissociation enthalpy (kJ/mol) |
| --- | --- | --- | --- |
| vinyl | C=CCOC(=O)c1cccc(C2CC2)c1 | [CH2]C=C + [O]C(=O)c1cccc(C2CC2)c1 | 308.2 |
| cyano | N#CCOC(=O)c1cccc(C2CC2)c1 | [CH2]C#N + [O]C(=O)c1cccc(C2CC2)c1 | 320.2 |
| formyl | O=CCOC(=O)c1cccc(C2CC2)c1 | [CH2]C=O + [O]C(=O)c1cccc(C2CC2)c1 | 332.7 |
| acetyl | CC(=O)COC(=O)c1cccc(C2CC2)c1 | [CH2]C(C)=O + [O]C(=O)c1cccc(C2CC2)c1 | 341.7 |
| carboxy | O=C(O)COC(=O)c1cccc(C2CC2)c1 | [CH2]C(=O)O + [O]C(=O)c1cccc(C2CC2)c1 | 344.2 |
| methoxycarbonyl | COC(=O)COC(=O)c1cccc(C2CC2)c1 | [CH2]C(=O)OC + [O]C(=O)c1cccc(C2CC2)c1 | 346.0 |
| mercapto | O=C(OCS)c1cccc(C2CC2)c1 | [O]C(=O)c1cccc(C2CC2)c1 + [CH2]S | 347.4 |
| dimethylamino | CN(C)COC(=O)c1cccc(C2CC2)c1 | [CH2]N(C)C + [O]C(=O)c1cccc(C2CC2)c1 | 356.0 |
| bromo | O=C(OCBr)c1cccc(C2CC2)c1 | [O]C(=O)c1cccc(C2CC2)c1 + [CH2]Br | 357.3 |
| cyclopropyl | O=C(OCC1CC1)c1cccc(C2CC2)c1 | [O]C(=O)c1cccc(C2CC2)c1 + [CH2]C1CC1 | 358.4 |
| acetamido | CC(=O)NCOC(=O)c1cccc(C2CC2)c1 | [CH2]NC(C)=O + [O]C(=O)c1cccc(C2CC2)c1 | 362.5 |
| nitro | O=C(OC[N+](=O)[O-])c1cccc(C2CC2)c1 | [O]C(=O)c1cccc(C2CC2)c1 + [CH2][N+](=O)[O-] | 365.2 |
| amino | NCOC(=O)c1cccc(C2CC2)c1 | [CH2]N + [O]C(=O)c1cccc(C2CC2)c1 | 365.4 |
| trifluoromethyl | O=C(OCC(F)(F)F)c1cccc(C2CC2)c1 | [O]C(=O)c1cccc(C2CC2)c1 + [CH2]C(F)(F)F | 366.7 |
| ethyl | CCCOC(=O)c1cccc(C2CC2)c1 | [CH2]CC + [O]C(=O)c1cccc(C2CC2)c1 | 374.9 |
| acetoxy | CC(=O)OCOC(=O)c1cccc(C2CC2)c1 | [CH2]OC(C)=O + [O]C(=O)c1cccc(C2CC2)c1 | 375.7 |
| isopropyl | CC(C)COC(=O)c1cccc(C2CC2)c1 | [CH2]C(C)C + [O]C(=O)c1cccc(C2CC2)c1 | 376.6 |
| hydroxymethyl | O=C(OCCO)c1cccc(C2CC2)c1 | [O]C(=O)c1cccc(C2CC2)c1 + [CH2]CO | 376.7 |
| tert-butyl | CC(C)(C)COC(=O)c1cccc(C2CC2)c1 | [CH2]C(C)(C)C + [O]C(=O)c1cccc(C2CC2)c1 | 379.6 |
| fluoro | O=C(OCF)c1cccc(C2CC2)c1 | [O]C(=O)c1cccc(C2CC2)c1 + [CH2]F | 386.8 |